# Calculated proton affinities of CC(=O)c1cncc(Cl)c1 (gas phase, 298.15 K, ±0.5 kcal/mol)

{"ion_formed": "CC(=O)c1c[nH+]cc(Cl)c1", "atom": "N", "proton_affinity_kcal_per_mol": 214.5}
{"ion_formed": "CC(=[OH+])c1cncc(Cl)c1", "atom": "O", "proton_affinity_kcal_per_mol": 195.6}